# Enthalpies of homolysis, calculated (gas phase, 298.15 K, from a machine-learned potential, ±2 kJ/mol)

## C#Cn1ccc(OC)n1

| bond | radicals formed | enthalpy of homolysis (kJ/mol) |
| --- | --- | --- |
| C-N | [C]#C + COC1=N[N]C=C1 | 465.6 |
| C-O | C#Cn1cc[c]n1 + methoxy radical, C[O] | 454.7 |
| C-O | C#Cn1ccc([O])n1 + methyl radical, [CH3] | 279.8 |
| C-H | [C]#Cn1ccc(OC)n1 + hydrogen atom, [H] | 509.6 |
| C-H | C#Cn1[c]cc(OC)n1 + hydrogen atom, [H] | 504.0 |
| C-H | C#Cn1c[c]c(OC)n1 + hydrogen atom, [H] | 510.5 |
| C-H | C#Cn1ccc(O[CH2])n1 + hydrogen atom, [H] | 414.4 |

## CC(=O)OCOC(=O)NCC(=O)O

| bond | radicals formed | enthalpy of homolysis (kJ/mol) |
| --- | --- | --- |
| C-C | methyl radical, [CH3] + O=[C]OCOC(=O)NCC(=O)O | 398.4 |
| C-O | acetyl radical, C[C]=O + [O]COC(=O)NCC(=O)O | 403.8 |
| C-O | CC([O])=O + [CH2]OC(=O)NCC(=O)O | 377.4 |
| C-O | [CH2]OC(C)=O + [O]C(=O)NCC(=O)O | 382.3 |
| C-O | CC(=O)OC[O] + O=[C]NCC(=O)O | 405.3 |
| C-N | CC(=O)OCO[C]=O + [NH]CC(=O)O | 428.9 |
| C-N | CC(=O)OCOC([NH])=O + [CH2]C(=O)O | 389.8 |
| C-C | [CH2]NC(=O)OCOC(C)=O + O=[C]O | 360.3 |
| C-O | CC(=O)OCOC(=O)NC[C]=O + hydroxyl radical, [OH] | 461.2 |
| C-H | [CH2]C(=O)OCOC(=O)NCC(=O)O + hydrogen atom, [H] | 414.4 |
| C-H | CC(=O)O[CH]OC(=O)NCC(=O)O + hydrogen atom, [H] | 423.7 |
| N-H | CC(=O)OCOC(=O)[N]CC(=O)O + hydrogen atom, [H] | 459.0 |
| C-H | CC(=O)OCOC(=O)N[CH]C(=O)O + hydrogen atom, [H] | 357.4 |
| O-H | CC(=O)OCOC(=O)NCC([O])=O + hydrogen atom, [H] | 465.3 |

## C#Cc1nc(N)c[nH]1

| bond | radicals formed | enthalpy of homolysis (kJ/mol) |
| --- | --- | --- |
| C-C | [C]#C + Nc1c[nH][c]n1 | 601.6 |
| C-N | C#Cc1n[c]c[nH]1 + amino radical, [NH2] | 454.8 |
| C-H | [C]#Cc1nc(N)c[nH]1 + hydrogen atom, [H] | 509.1 |
| N-H | C#Cc1nc([NH])c[nH]1 + hydrogen atom, [H] | 365.8 |
| C-H | C#Cc1nc(N)[c][nH]1 + hydrogen atom, [H] | 464.9 |
| N-H | C#CC1=NC(N)=C[N]1 + hydrogen atom, [H] | 338.6 |

## CO[SiH2]c1ccc(N)cc1

| bond | radicals formed | enthalpy of homolysis (kJ/mol) |
| --- | --- | --- |
| C-O | methyl radical, [CH3] + Nc1ccc([SiH2][O])cc1 | 390.9 |
| O-Si | methoxy radical, C[O] + Nc1ccc([SiH2])cc1 | 473.5 |
| C-Si | CO[SiH2] + Nc1cc[c]cc1 | 434.3 |
| C-N | CO[SiH2]c1cc[c]cc1 + amino radical, [NH2] | 438.8 |
| C-H | [CH2]O[SiH2]c1ccc(N)cc1 + hydrogen atom, [H] | 404.1 |
| Si-H | CO[SiH]c1ccc(N)cc1 + hydrogen atom, [H] | 388.2 |
| C-H | CO[SiH2]c1[c]cc(N)cc1 + hydrogen atom, [H] | 466.0 |
| C-H | CO[SiH2]c1c[c]c(N)cc1 + hydrogen atom, [H] | 472.7 |
| N-H | CO[SiH2]c1ccc([NH])cc1 + hydrogen atom, [H] | 384.9 |

## CC(=O)C=CCC#N

| bond | radicals formed | enthalpy of homolysis (kJ/mol) |
| --- | --- | --- |
| C-C | methyl radical, [CH3] + N#CCC=C[C]=O | 356.7 |
| C-C | acetyl radical, C[C]=O + [CH]=CCC#N | 405.2 |
| C-C | [CH]=CC(C)=O + [CH2]C#N | 391.2 |
| C-C | [CH2]C=CC(C)=O + [C]#N | 428.6 |
| C-H | [CH2]C(=O)C=CCC#N + hydrogen atom, [H] | 400.4 |
| C-H | CC(=O)[C]=CCC#N + hydrogen atom, [H] | 465.4 |
| C-H | CC(=O)C=[C]CC#N + hydrogen atom, [H] | 462.6 |
| C-H | CC(=O)C=C[CH]C#N + hydrogen atom, [H] | 334.3 |

## O=C(CO)ON=CF

| bond | radicals formed | enthalpy of homolysis (kJ/mol) |
| --- | --- | --- |
| C-C | O=[C]ON=CF + [CH2]O | 374.0 |
| C-O | [CH2]C(=O)ON=CF + hydroxyl radical, [OH] | 377.0 |
| C-O | O=[C]CO + [O]N=CF | 323.6 |
| N-O | [O]C(=O)CO + [N]=CF | 233.6 |
| C-F | [CH]=NOC(=O)CO + fluorine atom, [F] | 497.5 |
| C-H | O=C([CH]O)ON=CF + hydrogen atom, [H] | 353.2 |
| O-H | [O]CC(=O)ON=CF + hydrogen atom, [H] | 458.8 |
| C-H | O=C(CO)ON=[C]F + hydrogen atom, [H] | 465.6 |

## CCC=Cc1cccc(CN)c1

| bond | radicals formed | enthalpy of homolysis (kJ/mol) |
| --- | --- | --- |
| C-C | methyl radical, [CH3] + [CH2]C=Cc1cccc(CN)c1 | 294.7 |
| C-C | ethyl radical, [CH2]C + [CH]=Cc1cccc(CN)c1 | 423.5 |
| C-C | [CH]=CCC + NCc1c[c]ccc1 | 488.6 |
| C-C | CCC=Cc1c[c]ccc1 + [CH2]N | 397.4 |
| C-N | [CH2]c1cccc(C=CCC)c1 + amino radical, [NH2] | 305.5 |
| C-H | [CH2]CC=Cc1cccc(CN)c1 + hydrogen atom, [H] | 424.9 |
| C-H | C[CH]C=Cc1cccc(CN)c1 + hydrogen atom, [H] | 337.7 |
| C-H | CC[C]=Cc1cccc(CN)c1 + hydrogen atom, [H] | 451.0 |
| C-H | CCC=[C]c1cccc(CN)c1 + hydrogen atom, [H] | 434.5 |
| C-H | CCC=Cc1[c]ccc(CN)c1 + hydrogen atom, [H] | 473.2 |
| C-H | CCC=Cc1c[c]cc(CN)c1 + hydrogen atom, [H] | 470.5 |
| C-H | CCC=Cc1cc[c]c(CN)c1 + hydrogen atom, [H] | 471.7 |
| C-H | CCC=Cc1cccc([CH]N)c1 + hydrogen atom, [H] | 335.4 |
| N-H | CCC=Cc1cccc(C[NH])c1 + hydrogen atom, [H] | 420.1 |
| C-H | CCC=Cc1[c]c(CN)ccc1 + hydrogen atom, [H] | 467.5 |